# Computed conformers of C[S@@](=O)[C@H]1C=CCC[C@H]1Cl (gas phase, atoms numbered as in the SMILES, hydrogens last, machine-learned potential, ±0.1 kcal/mol)

| conformer | shape | energy above the lowest (kcal/mol) |
| --- | --- | --- |
| 1 | C1-S2-C4-C5 70° | 0.00 |
| 2 | C1-S2-C4-C5 -38° | 0.79 |
| 3 | C1-S2-C4-C5 -65° | 1.25 |
| 4 | C1-S2-C4-C5 35° | 2.35 |
| 5 | C1-S2-C4-C5 153° | 3.21 |